Computed bond lengths and angles (isolated molecules, atoms numbered as in the SMILES, hydrogens last)

N#CCCBCl:

| bond | length (Å) |
| --- | --- |
| N1#C2 | 1.156 |
| C2-C3 | 1.463 |
| C3-C4 | 1.529 |
| C4-B5 | 1.557 |
| B5-Cl6 | 1.745 |
| C3-H7 | 1.089 |
| C3-H8 | 1.089 |
| C4-H9 | 1.095 |
| C4-H10 | 1.095 |
| B5-H11 | 1.185 |

| angle | value (degrees) |
| --- | --- |
| N1-C2-C3 | 178.6 |
| C2-C3-C4 | 112.0 |
| C3-C4-B5 | 116.9 |
| C4-B5-Cl6 | 121.5 |

CS(=O)(=O)CC(=O)/C=C/OC(F)(F)F:

| bond | length (Å) |
| --- | --- |
| C1-S2 | 1.761 |
| S2=O3 | 1.435 |
| S2=O4 | 1.431 |
| S2-C5 | 1.787 |
| C5-C6 | 1.520 |
| C6=O7 | 1.217 |
| C6-C8 | 1.464 |
| C8=C9 | 1.334 |
| C9-O10 | 1.368 |
| O10-C11 | 1.360 |
| C11-F12 | 1.326 |
| C11-F13 | 1.331 |
| C11-F14 | 1.313 |
| C1-H15 | 1.088 |
| C1-H16 | 1.086 |
| C1-H17 | 1.086 |
| C5-H18 | 1.087 |
| C5-H19 | 1.089 |
| C8-H20 | 1.080 |
| C9-H21 | 1.080 |

| angle | value (degrees) |
| --- | --- |
| C1-S2-O3 | 108.5 |
| C1-S2-O4 | 108.7 |
| C1-S2-C5 | 104.3 |
| O3-S2-O4 | 120.0 |
| O3-S2-C5 | 107.4 |
| O4-S2-C5 | 106.8 |
| S2-C5-C6 | 113.6 |
| C5-C6-O7 | 118.6 |
| C5-C6-C8 | 120.6 |
| O7-C6-C8 | 120.8 |
| C6-C8-C9 | 123.1 |
| C8-C9-O10 | 119.1 |
| C9-O10-C11 | 115.7 |
| O10-C11-F12 | 111.8 |

CC(=O)O/C=N\C(=O)CCCO:

| bond | length (Å) |
| --- | --- |
| C1-C2 | 1.491 |
| C2=O3 | 1.195 |
| C2-O4 | 1.383 |
| O4-C5 | 1.371 |
| C5=N6 | 1.257 |
| N6-C7 | 1.414 |
| C7=O8 | 1.205 |
| C7-C9 | 1.513 |
| C9-C10 | 1.521 |
| C10-C11 | 1.519 |
| C11-O12 | 1.427 |
| C1-H13 | 1.089 |
| C1-H14 | 1.084 |
| C1-H15 | 1.089 |
| C5-H16 | 1.080 |
| C9-H17 | 1.090 |
| C9-H18 | 1.092 |
| C10-H19 | 1.090 |
| C10-H20 | 1.093 |
| C11-H21 | 1.088 |
| C11-H22 | 1.092 |
| O12-H23 | 0.959 |

| angle | value (degrees) |
| --- | --- |
| C1-C2-O3 | 127.9 |
| C1-C2-O4 | 109.4 |
| O3-C2-O4 | 122.8 |
| C2-O4-C5 | 117.9 |
| O4-C5-N6 | 120.6 |
| C5-N6-C7 | 118.1 |
| N6-C7-O8 | 121.7 |
| N6-C7-C9 | 114.2 |
| O8-C7-C9 | 124.0 |
| C7-C9-C10 | 111.8 |
| C9-C10-C11 | 112.2 |
| C10-C11-O12 | 112.7 |

Nc1ccc([C@@H]2CC[C@@H]2CCl)cc1:

| bond | length (Å) |
| --- | --- |
| N1-C2 | 1.398 |
| C2:C3 | 1.396 |
| C3:C4 | 1.386 |
| C4:C5 | 1.397 |
| C5-C6 | 1.504 |
| C6-C7 | 1.549 |
| C7-C8 | 1.543 |
| C8-C9 | 1.544 |
| C9-C10 | 1.502 |
| C10-Cl11 | 1.793 |
| C5:C12 | 1.395 |
| C12:C13 | 1.390 |
| C13:C2 | 1.394 |
| C9-C6 | 1.567 |
| N1-H14 | 1.006 |
| N1-H15 | 1.006 |
| C3-H16 | 1.083 |
| C4-H17 | 1.082 |
| C6-H18 | 1.089 |
| C7-H19 | 1.088 |
| C7-H20 | 1.088 |
| C8-H21 | 1.090 |
| C8-H22 | 1.088 |
| C9-H23 | 1.090 |
| C10-H24 | 1.087 |
| C10-H25 | 1.087 |
| C12-H26 | 1.081 |
| C13-H27 | 1.083 |

| angle | value (degrees) |
| --- | --- |
| N1-C2-C3 | 120.7 |
| N1-C2-C13 | 120.8 |
| C3-C2-C13 | 118.4 |
| C2-C3-C4 | 120.5 |
| C3-C4-C5 | 121.8 |
| C4-C5-C6 | 119.2 |
| C4-C5-C12 | 117.2 |
| C6-C5-C12 | 123.5 |
| C5-C6-C7 | 116.0 |
| C5-C6-C9 | 114.5 |
| C7-C6-C9 | 87.0 |
| C6-C7-C8 | 89.5 |
| C7-C8-C9 | 88.0 |
| C8-C9-C10 | 117.5 |

Nc1ccc([C@@H]2CC[C@H]2CCl)cc1:

| bond | length (Å) |
| --- | --- |
| N1-C2 | 1.399 |
| C2:C3 | 1.394 |
| C3:C4 | 1.389 |
| C4:C5 | 1.394 |
| C5-C6 | 1.495 |
| C6-C7 | 1.549 |
| C7-C8 | 1.545 |
| C8-C9 | 1.541 |
| C9-C10 | 1.507 |
| C10-Cl11 | 1.792 |
| C5:C12 | 1.396 |
| C12:C13 | 1.387 |
| C13:C2 | 1.397 |
| C9-C6 | 1.549 |
| N1-H14 | 1.007 |
| N1-H15 | 1.007 |
| C3-H16 | 1.083 |
| C4-H17 | 1.083 |
| C6-H18 | 1.091 |
| C7-H19 | 1.087 |
| C7-H20 | 1.090 |
| C8-H21 | 1.087 |
| C8-H22 | 1.089 |
| C9-H23 | 1.094 |
| C10-H24 | 1.087 |
| C10-H25 | 1.087 |
| C12-H26 | 1.083 |
| C13-H27 | 1.083 |

| angle | value (degrees) |
| --- | --- |
| N1-C2-C3 | 120.8 |
| N1-C2-C13 | 120.6 |
| C3-C2-C13 | 118.5 |
| C2-C3-C4 | 120.4 |
| C3-C4-C5 | 121.6 |
| C4-C5-C6 | 120.8 |
| C4-C5-C12 | 117.4 |
| C6-C5-C12 | 121.7 |
| C5-C6-C7 | 121.5 |
| C5-C6-C9 | 119.3 |
| C7-C6-C9 | 87.3 |
| C6-C7-C8 | 88.4 |
| C7-C8-C9 | 87.8 |
| C8-C9-C10 | 121.6 |